**Computed enthalpies of isomers (gas phase, 298.15 K)**

C12H18NP (±0.01 eV):

| isomer | enthalpy above the lowest of these (eV) |
| --- | --- |
| C/N=C(/CP(C)C)c1ccc(C)cc1 | 0.036 |
| C/N=C(\CP(C)C)c1ccc(C)cc1 | 0.000 |

C5H8O2S (±0.016 eV):

| isomer | enthalpy above the lowest of these (eV) |
| --- | --- |
| CC=C=CS(C)(=O)=O | 2.098 |
| C=C[C@H](O)O/C=C\S | 1.646 |
| C=COC(=O)CSC | 0.664 |
| O=C(O)C/C=C/CS | 0.114 |
| CSC(=O)CC(C)=O | 0.000 |

C5H9ClF3P (±0.02 eV):

| isomer | enthalpy above the lowest of these (eV) |
| --- | --- |
| CP(C)C[C@H](Cl)C(F)(F)F | 0.089 |
| CP(C)[C@H](Cl)CC(F)(F)F | 0.000 |

C10H12S (±0.02 eV):

| isomer | enthalpy above the lowest of these (eV) |
| --- | --- |
| C=CCc1cccc(SC)c1 | 0.273 |
| C=CCCc1cccc(S)c1 | 0.220 |
| C=CCc1cccc(CS)c1 | 0.218 |
| C=Cc1cccc(CSC)c1 | 0.156 |
| C=C(C)c1ccc(SC)cc1 | 0.101 |
| C=Cc1cccc(CCS)c1 | 0.077 |
| CS/C=C/c1cccc(C)c1 | 0.066 |
| Cc1cccc(/C=C/CS)c1 | 0.000 |

C4H4Cl2O (±0.007 eV):

| isomer | enthalpy above the lowest of these (eV) |
| --- | --- |
| O=C[C@H](Cl)/C=C/Cl | 0.027 |
| O=C[C@H](Cl)/C=C\Cl | 0.000 |

C7H13NS (±0.008 eV):

| isomer | enthalpy above the lowest of these (eV) |
| --- | --- |
| C1C[C@H]2CSC[C@H]2CN1 | 0.008 |
| C1C[C@H]2CSC[C@@H]2CN1 | 0.000 |

C3H2N2O4 (±0.018 eV):

| isomer | enthalpy above the lowest of these (eV) |
| --- | --- |
| O=[N+]([O-])c1cc(O)on1 | 5.106 |
| N#CN(C(=O)O)C(=O)O | 0.000 |

C5H5N3O3 (±0.02 eV):

| isomer | enthalpy above the lowest of these (eV) |
| --- | --- |
| O=C(O)n1ccnc1/C=N/O | 2.861 |
| CC(=O)NC(=O)c1conn1 | 2.860 |
| COC(=O)n1ncnc1C=O | 2.637 |
| NC(=O)c1cc(C(=O)O)n[nH]1 | 1.019 |
| NC(=O)c1cc(=O)[nH]c(=O)[nH]1 | 0.000 |